Computed forces (±0.014 nN), one bond to hydrogen stretched or pressed. Atoms in the order of the SMILES, hydrogens last

molecule,bond,relaxed length (pm),length (pm),"force on H, away from its neighbour (nN)",energy above the relaxed shape (zJ)
C/C(=N\O)c1ccc(C#N)cc1,C12–H20,108.0,129.5,-6.857,90
C=COCc1ccco1,C1–H10,107.7,129.2,-6.882,90